**Calculated geometry and vibrations (isolated molecules, Å, at the energy minimum)**

**C=CCC[P@@H]CC(=O)O, C6H11O2P**

Harmonic vibrations (cm^-1): 33, 49, 72, 100, 118, 166, 214, 269, 334, 421, 431, 543, 616, 622, 672, 706, 743, 761, 808, 840, 891, 936, 944, 966, 982, 1020, 1060, 1084, 1122, 1212, 1219, 1238, 1244, 1314, 1325, 1355, 1369, 1458, 1465, 1470, 1494, 1693, 1810, 2415, 3027, 3039, 3077, 3085, 3097, 3138, 3146, 3148, 3236, 3762
Zero-point energy: 102.0 kcal/mol
Entropy at 298.15 K (vibrations below 60 cm^-1 counted as 60): 434.1 J/(mol K)
Rotational constants (GHz): 1.814, 0.879, 0.662

20
C=CCC[P@@H]CC(=O)O C6H11O2P
H 2.154 -0.980 2.493
C 0.790 -0.123 -0.949
H -3.143 1.518 -2.099
H -0.347 1.244 0.279
H 2.513 -1.650 -0.077
C 1.388 -0.597 1.821
C -1.078 1.359 -1.707
O -0.933 -1.010 1.696
H -1.576 -1.725 1.599
H 0.758 2.026 -0.849
H -2.660 1.371 -0.320
O 0.422 -2.793 1.653
P 2.234 -0.293 0.191
C 0.284 -1.600 1.729
H 1.199 -0.160 -1.961
C 0.050 1.200 -0.736
H 1.018 0.350 2.205
H -0.809 1.403 -2.758
C -2.362 1.419 -1.359
H 0.097 -0.959 -0.852

**COc1nnn(C(=O)O[C@@H]2CN[C@@H]3CNCC[C@@H]3C2)n1, C11H18N6O3**

Harmonic vibrations (cm^-1): 24, 28, 43, 68, 92, 119, 132, 142, 167, 181, 188, 205, 227, 289, 323, 330, 357, 374, 396, 406, 441, 468, 484, 523, 550, 572, 658, 661, 690, 753, 756, 765, 774, 802, 817, 861, 898, 900, 910, 933, 972, 983, 994, 1020, 1045, 1053, 1065, 1080, 1103, 1104, 1114, 1150, 1165, 1182, 1188, 1189, 1205, 1217, 1224, 1232, 1253, 1257, 1279, 1288, 1294, 1300, 1334, 1345, 1350, 1352, 1366, 1378, 1406, 1411, 1413, 1427, 1434, 1446, 1474, 1481, 1488, 1500, 1500, 1502, 1510, 1512, 1520, 1538, 1623, 1844, 2938, 2958, 2993, 3012, 3025, 3038, 3041, 3058, 3072, 3086, 3090, 3090, 3091, 3110, 3137, 3186, 3522, 3550
Zero-point energy: 199.3 kcal/mol
Entropy at 298.15 K (vibrations below 60 cm^-1 counted as 60): 564.4 J/(mol K)
Rotational constants (GHz): 1.300, 0.120, 0.119

38
COc1nnn(C(=O)O[C@@H]2CN[C@@H]3CNCC[C@@H]3C2)n1 C11H18N6O3
C 0.939 -3.918 2.136
O -0.601 1.323 -0.065
H -1.890 -2.492 1.620
H 1.318 -0.539 -0.973
H 1.156 -4.081 3.191
C 0.762 -0.697 -0.051
N -0.434 -4.335 1.868
H 1.422 -2.737 -0.304
H -1.056 -0.349 -1.181
N -0.362 5.199 0.160
N 0.235 4.258 -1.787
H 2.117 -2.123 1.955
C 0.099 5.378 -1.112
O 0.366 6.589 -1.564
C -0.684 -2.770 0.033
H 1.023 7.666 -3.132
N -1.767 -2.056 0.714
C -0.186 1.970 -1.136
H -1.104 -0.362 1.855
H 1.758 6.043 -3.004
N -0.522 3.922 0.297
C 0.841 6.621 -2.914
C 0.709 -2.193 0.323
H -1.743 -4.620 0.271
H -0.858 -2.723 -1.047
H -0.033 -4.799 -0.175
O 0.138 1.530 -2.196
C -0.638 -0.120 -0.201
C -1.558 -0.617 0.890
N -0.166 3.369 -0.865
H 1.663 -4.504 1.549
H 1.266 -0.136 0.740
H 0.090 6.212 -3.586
C -0.740 -4.232 0.447
C 1.089 -2.447 1.783
H -0.585 -5.280 2.189
H -2.512 -0.093 0.829
H 0.449 -1.858 2.443

**COc1nnn(C(=O)O[C@@H]2CN[C@@H]3CNCC[C@H]3C2)n1, C11H18N6O3**

Harmonic vibrations (cm^-1): 19, 28, 44, 60, 74, 79, 104, 137, 167, 184, 187, 229, 269, 275, 299, 307, 335, 365, 392, 411, 444, 465, 508, 522, 542, 588, 636, 669, 717, 745, 749, 767, 775, 790, 817, 850, 875, 893, 918, 931, 944, 969, 980, 995, 1027, 1042, 1043, 1069, 1110, 1127, 1127, 1146, 1164, 1176, 1185, 1188, 1195, 1209, 1220, 1227, 1251, 1258, 1270, 1295, 1307, 1331, 1338, 1352, 1357, 1368, 1371, 1382, 1391, 1397, 1404, 1413, 1420, 1434, 1476, 1480, 1488, 1492, 1494, 1499, 1501, 1508, 1511, 1512, 1620, 1851, 2981, 3007, 3022, 3028, 3039, 3041, 3041, 3062, 3068, 3084, 3086, 3095, 3100, 3104, 3143, 3184, 3498, 3525
Zero-point energy: 199.0 kcal/mol
Entropy at 298.15 K (vibrations below 60 cm^-1 counted as 60): 573.2 J/(mol K)
Rotational constants (GHz): 0.638, 0.166, 0.152

38
COc1nnn(C(=O)O[C@@H]2CN[C@@H]3CNCC[C@H]3C2)n1 C11H18N6O3
H -2.506 -2.455 0.379
C -0.097 -4.030 0.735
N -0.012 -3.230 1.949
C 2.566 3.810 -0.466
C 4.173 5.106 0.594
H -3.201 1.122 0.035
H -0.265 -0.958 -2.276
H -1.837 -1.704 -2.045
N 1.022 2.539 -0.859
H 0.891 -3.145 -0.996
H 0.219 -1.172 0.137
H -1.017 -4.614 0.805
C -1.730 0.263 -1.274
C -0.603 -1.763 -0.285
H -0.900 -1.524 2.736
C -0.107 -3.186 -0.557
H 4.605 4.263 1.127
H -3.622 -0.456 -0.627
H 4.945 5.801 0.288
N 1.893 3.329 -1.493
N 2.136 3.335 0.736
C -2.805 0.137 -0.208
C 0.060 1.754 -1.572
H -0.756 -3.661 -1.298
C -1.080 -1.078 -1.561
O 3.558 4.668 -0.623
C -1.177 -2.358 2.089
H 0.726 -4.742 0.722
N 1.152 2.527 0.466
H 0.830 -2.670 1.924
C -1.716 -1.796 0.761
O 0.054 1.693 -2.762
H -1.669 0.107 1.465
H -1.972 -2.904 2.598
O -0.742 1.173 -0.705
H 3.444 5.601 1.231
H -2.118 0.719 -2.184
N -2.342 -0.502 1.012

**COc1nnn(C(=O)O[C@@H]2CN[C@H]3CNCC[C@@H]3C2)n1, C11H18N6O3**

Harmonic vibrations (cm^-1): 22, 33, 40, 69, 96, 116, 130, 145, 170, 188, 205, 236, 249, 284, 319, 350, 367, 372, 379, 424, 444, 464, 477, 503, 525, 540, 580, 639, 660, 756, 767, 771, 774, 806, 820, 868, 896, 906, 924, 959, 972, 981, 1009, 1024, 1046, 1056, 1065, 1103, 1107, 1123, 1135, 1154, 1169, 1186, 1189, 1190, 1200, 1217, 1220, 1224, 1256, 1258, 1277, 1284, 1298, 1310, 1320, 1327, 1342, 1362, 1371, 1385, 1390, 1405, 1421, 1430, 1434, 1439, 1474, 1483, 1487, 1495, 1499, 1500, 1506, 1510, 1514, 1514, 1621, 1845, 2933, 2940, 2953, 2957, 3007, 3031, 3034, 3056, 3067, 3081, 3085, 3089, 3101, 3110, 3135, 3184, 3530, 3545
Zero-point energy: 199.0 kcal/mol
Entropy at 298.15 K (vibrations below 60 cm^-1 counted as 60): 563.6 J/(mol K)
Rotational constants (GHz): 0.873, 0.131, 0.120

38
COc1nnn(C(=O)O[C@@H]2CN[C@H]3CNCC[C@@H]3C2)n1 C11H18N6O3
C 2.964 -2.182 -1.790
O -0.950 0.388 1.338
C -3.442 4.743 1.900
H 3.035 -1.472 0.719
N -3.155 2.308 4.526
H 2.380 -0.193 -1.291
H -0.445 -1.376 -3.426
H -0.525 -1.613 1.004
N 2.889 -1.900 -3.217
N -2.382 2.325 2.420
C 1.299 -0.491 1.116
H 3.558 -2.469 -3.715
H 1.609 0.545 0.909
H 3.996 -2.050 -1.460
H 1.394 -0.679 2.184
C -0.310 -0.434 -0.798
H 1.217 -3.174 -3.566
H 1.559 -1.967 -4.815
C 0.567 -1.193 -3.059
N -2.515 1.197 4.355
C -0.152 -0.638 0.692
C 0.619 -1.382 -1.549
O -3.620 4.162 3.195
H -3.943 5.703 1.941
H -1.349 -0.594 -1.091
C -1.295 0.125 2.585
N 2.082 -1.474 0.381
H 0.327 -2.413 -1.316
C -3.061 2.976 3.340
H 0.832 -0.163 -3.310
H -0.054 0.601 -1.039
H -2.383 4.870 1.686
H -3.891 4.109 1.138
O -1.049 -0.841 3.240
C 1.547 -2.138 -3.739
N -2.059 1.212 3.102
H 2.654 -3.207 -1.537
C 2.052 -1.218 -1.052

**COc1nnn(C(=O)O[C@@H]2CN[C@H]3CNCC[C@H]3C2)n1, C11H18N6O3**

Harmonic vibrations (cm^-1): 26, 29, 44, 94, 108, 119, 130, 140, 161, 185, 191, 207, 276, 292, 318, 338, 346, 371, 377, 401, 434, 482, 486, 530, 550, 574, 661, 664, 684, 762, 765, 772, 774, 806, 817, 846, 860, 895, 926, 939, 960, 976, 981, 1009, 1028, 1050, 1064, 1066, 1085, 1104, 1109, 1142, 1162, 1169, 1189, 1189, 1194, 1216, 1228, 1247, 1249, 1278, 1279, 1284, 1304, 1314, 1344, 1357, 1359, 1363, 1379, 1390, 1398, 1404, 1407, 1426, 1432, 1444, 1474, 1475, 1483, 1495, 1500, 1500, 1502, 1509, 1510, 1523, 1623, 1842, 2927, 3015, 3020, 3022, 3027, 3032, 3048, 3056, 3072, 3080, 3092, 3093, 3101, 3123, 3136, 3184, 3511, 3520
Zero-point energy: 199.4 kcal/mol
Entropy at 298.15 K (vibrations below 60 cm^-1 counted as 60): 559.6 J/(mol K)
Rotational constants (GHz): 1.325, 0.123, 0.120

38
COc1nnn(C(=O)O[C@@H]2CN[C@H]3CNCC[C@H]3C2)n1 C11H18N6O3
H 4.131 2.980 0.706
H -0.910 0.902 -1.357
C 2.026 1.264 0.081
C -3.716 -5.934 -1.298
N -2.100 -2.692 0.338
C 1.339 2.259 -0.863
H 1.581 -0.640 1.021
H 3.393 3.705 2.126
N 2.479 4.162 0.314
C -1.333 -1.588 -0.146
H -4.246 -6.875 -1.372
N -3.109 -3.986 1.660
H -0.272 0.871 1.610
C -0.856 1.373 -0.370
O -1.007 -1.517 -1.292
C 2.147 3.551 -0.964
H 3.082 3.335 -1.487
C -3.144 -4.446 0.376
H 1.619 4.445 0.768
H 2.971 1.230 2.017
N -0.000 2.556 -0.356
H -0.421 3.277 -0.928
H 1.482 2.169 1.971
C 3.172 3.214 1.179
C 1.160 0.012 0.252
N -2.523 -3.666 -0.482
H 2.959 0.959 -0.402
H -4.203 -5.169 -1.899
O -1.102 -0.764 0.854
O -3.759 -5.577 0.087
H 1.602 4.278 -1.570
H 1.134 -0.542 -0.687
C 2.387 1.927 1.411
H -2.685 -6.046 -1.627
N -2.444 -2.876 1.615
H -1.861 1.652 -0.055
H 1.288 1.799 -1.864
C -0.258 0.400 0.631

**Nc1ccc(CC(=O)C(=O)CCl)cc1, C10H10ClNO2**

Harmonic vibrations (cm^-1): 21, 28, 45, 66, 78, 133, 155, 212, 284, 290, 324, 367, 404, 412, 416, 480, 510, 540, 553, 619, 651, 684, 706, 740, 777, 822, 830, 850, 861, 927, 956, 958, 973, 1034, 1054, 1096, 1144, 1153, 1200, 1203, 1225, 1276, 1298, 1309, 1327, 1348, 1360, 1463, 1468, 1475, 1558, 1634, 1656, 1675, 1762, 1772, 3073, 3112, 3137, 3169, 3172, 3185, 3190, 3192, 3569, 3672
Zero-point energy: 115.3 kcal/mol
Entropy at 298.15 K (vibrations below 60 cm^-1 counted as 60): 491.6 J/(mol K)
Rotational constants (GHz): 0.937, 0.423, 0.377

24
Nc1ccc(CC(=O)C(=O)CCl)cc1 C10H10ClNO2
C 0.368 2.106 -1.478
H 2.078 2.553 -0.256
H 2.385 0.236 0.506
Cl -1.368 0.493 2.514
C 0.342 -1.994 1.288
C -1.188 -1.903 1.398
H 1.960 -2.242 -0.048
C -0.296 -0.218 -1.496
H -2.802 -1.379 2.699
O -1.895 -2.375 0.541
H -0.709 3.641 -2.253
C 0.912 -1.957 -0.103
C -0.480 1.091 -1.922
C -1.728 -1.249 2.646
H 0.593 4.117 -1.335
C 0.741 -0.549 -0.628
C 1.583 0.469 -0.183
H -1.224 -1.620 3.532
C 1.407 1.778 -0.604
H 0.368 -2.660 -0.732
O 0.988 -2.087 2.306
H -0.973 -0.989 -1.838
H -1.286 1.328 -2.605
N 0.223 3.411 -1.949